Enthalpies of isomers (computed, isolated molecules, 298.15 K)

**C10H17N5O4S2 (±1.3 kJ/mol)**

isomer: relative enthalpy (kJ/mol)
- C[C@@H](NS(=O)(=O)[C@@H]1C[C@@H]2OCCC[C@H]2N1)Oc1nnsn1: 11.7
- C[C@@H](NS(=O)(=O)[C@H]1C[C@@H]2OCCC[C@H]2N1)Oc1nnsn1: 11.5
- C[C@@H](NS(=O)(=O)[C@@H]1C[C@@H]2OCCC[C@@H]2N1)Oc1nnsn1: 7.5
- C[C@@H](NS(=O)(=O)[C@@H]1C[C@H]2OCCC[C@@H]2N1)Oc1nnsn1: 0.0

**C7H12O3 (±0.8 kJ/mol)**

- C1CO[C@@H]2OCOC[C@@H]2C1: 12.0
- C1CO[C@@H]2OCOC[C@H]2C1: 0.0

**C11H15NO (±1 kJ/mol)**

- Cc1ccc(/C=C\OCCN)cc1: 0.6
- Cc1ccc(/C=C/OCCN)cc1: 0.0

**C14H16ClNO2 (±3 kJ/mol)**

- C=C[C@@H](CCl)C[C@H](C=C)c1ccc([N+](=O)[O-])cc1: 483.6
- O=C(Cc1cccc(Cl)c1)[C@@H]1NC[C@@H]2CCO[C@@H]21: 173.8
- C[C@@]1(Cl)CC[C@H](Oc2ccccc2)C[C@@]1(O)C#N: 142.5
- CC(C)(C)[C@@H]1C(=O)NC(=O)[C@H]1c1ccc(Cl)cc1: 0.0

**C11H12O2S (±1 kJ/mol)**

- O=C(/C=C\C1CC1)OCc1cccs1: 5.9
- O=C(/C=C/C1CC1)OCc1cccs1: 0.0

**C5H8FNO2 (±0.8 kJ/mol)**

- NC(=O)[C@@]1(O)CC[C@H]1F: 2.0
- NC(=O)[C@@]1(O)CC[C@@H]1F: 0.0

**C14H19N6P (±1.3 kJ/mol)**

- C[P@@](C/N=C\C1CNCNC1)c1cccc2ncnnc12: 17.0
- C[P@@](C/N=C/C1CNCNC1)c1cccc2ncnnc12: 0.0

**C13H23N (±1 kJ/mol)**

- C1C[C@@H]2CCNC[C@@H]3CCC[C@@H]3[C@@H]2C1: 29.2
- C1C[C@@H]2CCNC[C@H]3CCC[C@@H]3[C@@H]2C1: 11.2
- C1C[C@@H]2CCNC[C@@H]3CCC[C@@H]3[C@H]2C1: 7.5
- C1C[C@@H]2CCNC[C@H]3CCC[C@@H]3[C@H]2C1: 0.0